Calculated conformers (gas phase, atoms numbered as in the SMILES, hydrogens last, ±0.4 kJ/mol)

**O=C(/C=C/[N+](=O)[O-])Cc1ccncc1**

| conformer | shape | relative energy (kJ/mol) |
| --- | --- | --- |
| 1 | O1-C2-C3-C4 -3°; C3-C4-N5-O6 -178°; O1-C2-C8-C9 -115°; C2-C8-C9-C10 -113° | 0.0 |
| 2 | O1-C2-C3-C4 6°; C3-C4-N5-O6 -1°; O1-C2-C8-C9 113°; C2-C8-C9-C10 -62° | 0.0 |

**O=C(/C=C\[N+](=O)[O-])Cc1ccncc1**

| conformer | shape | relative energy (kJ/mol) |
| --- | --- | --- |
| 1 | O1-C2-C3-C4 109°; C3-C4-N5-O6 173°; O1-C2-C8-C9 166°; C2-C8-C9-C10 101° | 0.0 |
| 2 | O1-C2-C3-C4 104°; C3-C4-N5-O6 178°; O1-C2-C8-C9 106°; C2-C8-C9-C10 107° | 0.3 |

**O=C(/C=C\[SiH3])COc1ccccc1**

| conformer | shape | relative energy (kJ/mol) |
| --- | --- | --- |
| 1 | O1-C2-C3-C4 -1°; O1-C2-C6-O7 162°; C2-C6-O7-C8 -71°; C6-O7-C8-C9 1° | 0.0 |
| 2 | O1-C2-C3-C4 3°; O1-C2-C6-O7 -158°; C2-C6-O7-C8 70°; C6-O7-C8-C9 -180° | 0.0 |
| 3 | O1-C2-C3-C4 -1°; O1-C2-C6-O7 157°; C2-C6-O7-C8 -70°; C6-O7-C8-C9 180° | 0.0 |
| 4 | O1-C2-C3-C4 5°; O1-C2-C6-O7 -159°; C2-C6-O7-C8 70°; C6-O7-C8-C9 0° | 0.1 |
| 5 | O1-C2-C3-C4 0°; O1-C2-C6-O7 -175°; C2-C6-O7-C8 -179°; C6-O7-C8-C9 0° | 3.3 |

**O=C(/C=C\[SiH3])Cc1ccc(C(F)(F)F)cc1**

| conformer | shape | relative energy (kJ/mol) |
| --- | --- | --- |
| 1 | O1-C2-C3-C4 0°; O1-C2-C6-C7 -110°; C2-C6-C7-C8 -117°; C9-C10-C11-F12 23° | 0.0 |
| 2 | O1-C2-C3-C4 0°; O1-C2-C6-C7 -112°; C2-C6-C7-C8 60°; C9-C10-C11-F12 31° | 0.1 |
| 3 | O1-C2-C3-C4 1°; O1-C2-C6-C7 -108°; C2-C6-C7-C8 66°; C9-C10-C11-F12 88° | 0.1 |
| 4 | O1-C2-C3-C4 0°; O1-C2-C6-C7 116°; C2-C6-C7-C8 113°; C9-C10-C11-F12 -164° | 0.2 |

**O=C(/C=C/c1ccc(C(F)(F)F)cc1)CB(O)O**

| conformer | shape | relative energy (kJ/mol) |
| --- | --- | --- |
| 1 | O1-C2-C3-C4 175°; C3-C4-C5-C6 0°; C7-C8-C9-F10 -129°; O1-C2-C15-B16 26°; C2-C15-B16-O17 163°; hydrogen bond O18-H···O1 1.88 Å | 0.0 |
| 2 | O1-C2-C3-C4 -2°; C3-C4-C5-C6 177°; C7-C8-C9-F10 97°; O1-C2-C15-B16 44°; C2-C15-B16-O17 154°; hydrogen bond O18-H···O1 1.93 Å | 13.2 |
| 3 | O1-C2-C3-C4 -177°; C3-C4-C5-C6 -7°; C7-C8-C9-F10 -135°; O1-C2-C15-B16 -102°; C2-C15-B16-O17 -27° | 26.3 |
| 4 | O1-C2-C3-C4 -3°; C3-C4-C5-C6 -175°; C7-C8-C9-F10 -18°; O1-C2-C15-B16 106°; C2-C15-B16-O17 -171° | 27.8 |
| 5 | O1-C2-C3-C4 -179°; C3-C4-C5-C6 4°; C7-C8-C9-F10 167°; O1-C2-C15-B16 -1°; C2-C15-B16-O17 91° | 30.8 |

**O=C(/C=C\c1ccc(C(F)(F)F)cc1)CB(O)O**

| conformer | shape | relative energy (kJ/mol) |
| --- | --- | --- |
| 1 | O1-C2-C3-C4 145°; C3-C4-C5-C6 139°; C7-C8-C9-F10 -31°; O1-C2-C15-B16 49°; C2-C15-B16-O17 150°; hydrogen bond O18-H···O1 1.96 Å | 0.0 |
| 2 | O1-C2-C3-C4 148°; C3-C4-C5-C6 -47°; C7-C8-C9-F10 94°; O1-C2-C15-B16 45°; C2-C15-B16-O17 152°; hydrogen bond O18-H···O1 1.94 Å | 0.1 |
| 3 | O1-C2-C3-C4 143°; C3-C4-C5-C6 139°; C7-C8-C9-F10 -32°; O1-C2-C15-B16 50°; C2-C15-B16-O17 151°; hydrogen bond O18-H···O1 1.97 Å | 11.5 |